## Computed enthalpies of isomers (gas phase, 298.15 K)

### C8H10FN5OS2 (±0.012 eV)

isomer	relative enthalpy (eV)
CN(c1nnncc1/C=N\O)[C@@]1(F)CSCS1	0.030
CN(c1nnncc1/C=N/O)[C@@]1(F)CSCS1	0.000

### C12H15NOS (±0.011 eV)

isomer	relative enthalpy (eV)
C[S@@](=O)/C=C(/c1ccc(N)cc1)C1CC1	0.024
C[S@@](=O)/C=C(\c1ccc(N)cc1)C1CC1	0.000

### C10H16O2 (±0.02 eV)

isomer	relative enthalpy (eV)
C=C[C@@H](CO)C[C@@H](C=C)[C@@H]1CO1	1.523
CC(=O)CC/C(O)=C/C1CCC1	0.000

### C3H7BN4O2 (±0.02 eV)

isomer	relative enthalpy (eV)
NNc1cnn(B(O)O)c1	0.494
OB(O)NNc1ccn[nH]1	0.481
NCc1nn[nH]c1B(O)O	0.193
NN(B(O)O)c1cc[nH]n1	0.155
NCOB(O)c1ncn[nH]1	0.069
CNc1cnnn1B(O)O	0.000

### C7H4F2N2O (±0.02 eV)

isomer	relative enthalpy (eV)
FC(F)c1ccc2onnc2c1	1.276
FC(F)c1cc2ocnc2cn1	0.000

### C6H10NO5P (±0.02 eV)

isomer	relative enthalpy (eV)
CP(C)CC(=O)OC(=O)C[N+](=O)[O-]	4.434
COP(=O)(OC)Oc1ccc(N)o1	0.000

### C8H10O3 (±0.009 eV)

isomer	relative enthalpy (eV)
CC#C/C(O)=C\C(=O)CCO	0.384
CC#C/C(O)=C/C(=O)CCO	0.000

### C15H22O2Si (±0.012 eV)

isomer	relative enthalpy (eV)
C=CO[C@@H](/C=C\[Si](C)(C)C)c1ccc(OC)cc1	0.078
C=CO[C@@H](/C=C/[Si](C)(C)C)c1ccc(OC)cc1	0.000